# Calculated geometry and vibrations (gas phase, Å, at the energy minimum)

## CO[C@]1(F)CC[C@@H](OC(F)(F)F)N1[C@@H](O)NO, C7H12F4N2O4

29
C7H12F4N2O4
O 2.32 2.04 -0.40
F 0.22 -0.85 3.73
H -0.46 0.77 2.09
O -0.76 -1.27 1.78
F -0.95 -2.64 3.44
H -2.26 0.16 -1.67
H -1.89 -1.33 -0.79
C -0.85 -1.36 3.11
F 0.38 -1.23 -1.59
C -1.95 0.41 0.50
C -0.04 0.74 -3.27
O 2.14 -1.31 0.73
H -2.83 0.02 1.01
H -1.04 0.37 -3.47
H 1.85 0.47 1.59
C 1.72 0.02 0.61
N 0.33 0.18 0.26
O 0.15 0.99 -1.88
H 1.94 -1.75 -0.10
C -0.67 0.10 1.25
C -1.69 -0.27 -0.85
H 0.09 1.70 -3.76
F -1.92 -0.71 3.60
H -2.04 1.49 0.38
H 1.64 2.13 -1.07
C -0.18 -0.07 -1.04
N 2.53 0.63 -0.42
H 0.70 0.04 -3.64
H 3.50 0.52 -0.13

Harmonic vibrations (cm^-1): 12, 37, 50, 78, 104, 121, 128, 161, 185, 189, 206, 246, 254, 302, 343, 356, 396, 420, 435, 458, 465, 492, 521, 531, 574, 597, 622, 644, 657, 688, 727, 749, 855, 887, 931, 946, 969, 995, 1015, 1040, 1059, 1082, 1099, 1113, 1161, 1170, 1172, 1188, 1205, 1236, 1246, 1261, 1274, 1291, 1314, 1336, 1350, 1361, 1383, 1400, 1426, 1435, 1475, 1486, 1487, 1498, 1502, 1522, 1524, 3044, 3054, 3083, 3093, 3119, 3126, 3148, 3157, 3163, 3532, 3758, 3804
Zero-point energy: 5.984 eV
Entropy at 298.15 K (vibrations below 60 cm^-1 counted as 60): 541.3 J/(mol K)
Rotational constants (GHz): 0.796, 0.322, 0.278

## C=C/C(=C/c1ccc([N+](=O)[O-])cc1)C1CC1, C13H13NO2

29
C13H13NO2
C 0.30 -0.73 -1.69
H 0.51 3.80 1.98
C 0.66 2.24 0.49
H 0.72 -0.19 3.49
O 0.55 1.55 5.12
C 0.58 2.74 1.78
H 0.54 -2.23 -4.81
C -2.01 -1.85 -1.43
H -2.34 -1.19 -2.21
C 0.62 -1.00 -3.10
N 0.51 2.36 4.20
C 0.69 0.47 2.64
C 0.81 0.40 -1.14
O 0.42 3.57 4.35
H -1.91 -1.81 0.80
C 0.72 0.86 0.24
H -0.09 -2.62 -0.69
C 0.59 1.84 2.84
H 1.35 1.06 -1.81
C 0.24 -2.09 -3.78
H 1.24 -0.26 -3.59
C 0.75 -0.01 1.34
C -0.57 -1.70 -0.98
H 0.84 -1.07 1.17
H -0.38 -2.85 -3.33
H 0.65 2.92 -0.35
C -1.70 -1.23 -0.09
H -1.84 -0.17 0.01
H -2.43 -2.84 -1.45

Harmonic vibrations (cm^-1): 32, 46, 57, 78, 108, 137, 167, 198, 229, 244, 255, 312, 362, 389, 420, 456, 490, 525, 542, 604, 638, 681, 697, 713, 744, 772, 808, 830, 844, 850, 862, 879, 904, 930, 934, 947, 987, 997, 1016, 1034, 1041, 1063, 1090, 1112, 1123, 1132, 1134, 1199, 1201, 1207, 1226, 1242, 1325, 1325, 1340, 1355, 1385, 1430, 1449, 1454, 1472, 1514, 1532, 1580, 1637, 1645, 1655, 1672, 3137, 3138, 3144, 3150, 3150, 3162, 3187, 3214, 3231, 3234, 3235, 3244, 3252
Zero-point energy: 6.307 eV
Entropy at 298.15 K (vibrations below 60 cm^-1 counted as 60): 502.7 J/(mol K)
Rotational constants (GHz): 1.486, 0.237, 0.219

## c1ccc(Cc2cccnc2)nc1, C11H10N2

23
C11H10N2
H -1.31 0.54 1.69
H -0.73 1.80 -2.35
C -1.69 0.76 0.70
C -1.37 1.45 -1.55
N -2.66 1.29 -1.86
C 2.52 -1.90 -0.44
C -3.04 0.59 0.40
C 2.43 -2.36 0.87
C 1.77 -1.57 1.80
C -3.47 0.87 -0.89
H -3.74 0.26 1.15
H 2.00 -0.27 -1.75
H 3.02 -2.48 -1.20
C 0.65 1.37 -0.04
C -0.83 1.20 -0.30
C 1.32 0.06 0.26
C 1.96 -0.67 -0.75
H 2.85 -3.31 1.16
H -4.51 0.75 -1.15
H 1.69 -1.89 2.83
N 1.23 -0.38 1.52
H 0.80 2.03 0.81
H 1.11 1.84 -0.92

Harmonic vibrations (cm^-1): 22, 38, 68, 176, 247, 268, 370, 404, 409, 462, 475, 575, 626, 636, 645, 727, 759, 776, 803, 843, 865, 904, 929, 948, 977, 984, 1008, 1012, 1012, 1045, 1060, 1070, 1111, 1135, 1161, 1175, 1215, 1244, 1254, 1270, 1278, 1333, 1342, 1377, 1459, 1472, 1482, 1510, 1514, 1619, 1620, 1638, 1643, 3059, 3113, 3152, 3174, 3174, 3186, 3190, 3200, 3207, 3214
Zero-point energy: 5.062 eV
Entropy at 298.15 K (vibrations below 60 cm^-1 counted as 60): 419.6 J/(mol K)
Rotational constants (GHz): 1.955, 0.464, 0.432

## C[Si](C)(C)O/N=C/[C@H]1CCCS1, C8H17NOSSi

29
C8H17NOSSi
H -3.55 1.24 2.77
H -1.31 0.98 4.83
H -0.74 -0.92 -2.90
H -1.71 1.17 0.76
C 3.21 -1.51 -2.52
H 1.90 1.21 -3.96
H 3.45 -1.60 -3.58
H 0.09 -2.47 -2.75
C -1.83 1.52 4.04
C 0.19 -1.45 -3.11
Si 1.62 -0.58 -2.29
H -1.41 -0.93 2.95
C -2.84 0.63 3.33
N 0.24 0.08 -0.26
H -2.28 2.42 4.46
C 1.75 1.17 -2.88
H 0.74 -0.47 1.65
O 1.41 -0.61 -0.62
H 0.33 -1.48 -4.19
C 0.05 0.04 1.00
C -2.04 -0.24 2.38
C -1.15 0.71 1.57
S -0.63 2.01 2.76
H -2.66 -0.83 1.71
H 3.14 -2.52 -2.10
H 0.84 1.72 -2.64
H 4.03 -1.00 -2.03
H -3.41 0.03 4.05
H 2.59 1.68 -2.41

Harmonic vibrations (cm^-1): 22, 39, 53, 83, 86, 127, 147, 153, 172, 179, 184, 218, 226, 261, 277, 291, 369, 404, 474, 510, 545, 631, 677, 699, 700, 702, 719, 770, 773, 816, 864, 870, 872, 896, 916, 925, 953, 975, 994, 1039, 1063, 1124, 1151, 1197, 1231, 1267, 1288, 1290, 1295, 1298, 1301, 1340, 1360, 1380, 1453, 1461, 1461, 1466, 1467, 1479, 1487, 1491, 1507, 1676, 3031, 3032, 3033, 3038, 3050, 3066, 3086, 3100, 3107, 3112, 3114, 3116, 3122, 3123, 3125, 3126, 3129
Zero-point energy: 6.550 eV
Entropy at 298.15 K (vibrations below 60 cm^-1 counted as 60): 533.2 J/(mol K)
Rotational constants (GHz): 1.807, 0.259, 0.248